## Isomers (calculated, isolated molecules, 298.15 K)

### C8H13NO (±0.8 kJ/mol)

isomer,enthalpy above the lowest of these (kJ/mol)
C=CC/C(C)=C\NC(C)=O,0.0
C=CC/C(C)=C/NC(C)=O,2.5

### C5H8N2O2S (±0.8 kJ/mol)

isomer,enthalpy above the lowest of these (kJ/mol)
CC(=O)N[C@@H]1NC(=O)[C@@H]1S,0.0
CC(=O)N[C@@H]1NC(=O)[C@H]1S,9.2

### C4H2N4O2 (±1.9 kJ/mol)

isomer,enthalpy above the lowest of these (kJ/mol)
N#COc1nncn1C=O,0.0
C#Cc1nc([N+](=O)[O-])n[nH]1,270.6
C#CO/N=C/c1nnon1,458.8

### C9H13BClN5O5S (±1.3 kJ/mol)

isomer,enthalpy above the lowest of these (kJ/mol)
CC(=O)N(B(O)O)c1nc(C(=O)N/C=N\O)sc1N(C)CCl,0.0
CC(=O)N(B(O)O)c1nc(C(=O)N/C=N/O)sc1N(C)CCl,1.9

### C6H9NO2 (±0.8 kJ/mol)

isomer,enthalpy above the lowest of these (kJ/mol)
C=C(C)[C@@H]1C(=O)N[C@@H]1O,0.0
C=C(C)[C@@H]1C(=O)N[C@H]1O,7.1

### C14H23F2NO3 (±1.3 kJ/mol)

isomer,enthalpy above the lowest of these (kJ/mol)
CCO[C@@]12CNC[C@@]3(CO)OCC[C@]31C[C@H](C(F)F)C2,0.0
CCO[C@@]12CNC[C@@]3(CO)OCC[C@]31C[C@@H](C(F)F)C2,1.7
CCO[C@@]12CNC[C@@]3(CO)OCC[C@@]31C[C@@H](C(F)F)C2,200.6
CCO[C@@]12CNC[C@@]3(CO)OCC[C@@]31C[C@H](C(F)F)C2,209.2

### C4H10ClNS2 (±1.5 kJ/mol)

isomer,enthalpy above the lowest of these (kJ/mol)
NCCSSCCCl,0.0
CN(C)CSSCCl,48.8

### C6H11NO3 (±0.8 kJ/mol)

isomer,enthalpy above the lowest of these (kJ/mol)
COC/N=C(\CC=O)OC,0.0
COC/N=C(/CC=O)OC,20.5